Heats of reaction (calculated, isolated molecules, 298.15 K, machine-learned potential, ±0.8 kcal/mol)

reaction	type	ΔH (kcal/mol)	Gibbs energy of reaction (kcal/mol)
Cc1ccc(P(=O)(O)O)o1 + fluoroform, FC(F)F → O=P(O)(O)c1ccc(C(F)(F)F)o1 + methane, C	reverse of the exchange of groups with methane	1.2	3.3
O=P(O)(O)c1oc(C(F)(F)F)cc1Cl + hydrogen chloride, Cl → O=P(O)(O)c1ccc(C(F)(F)F)o1 + chlorine, ClCl	reverse of the chlorination of the aromatic ring	22.4	22.2
O=P(O)(O)c1cc(Cl)c(C(F)(F)F)o1 + hydrogen chloride, Cl → O=P(O)(O)c1ccc(C(F)(F)F)o1 + chlorine, ClCl	reverse of the chlorination of the aromatic ring	23.1	22.5
O=[N+]([O-])c1cc(P(=O)(O)O)oc1C(F)(F)F + water, O → O=P(O)(O)c1ccc(C(F)(F)F)o1 + nitric acid, O[N+](=O)[O-]	reverse of the nitration of the aromatic ring with nitric acid	19.7	18.0
NC1c2nnoc2NC([N+](=O)[O-])C1(Cl)C(=O)O + hydrogen chloride, Cl → NC1c2nnoc2NC([N+](=O)[O-])C1C(=O)O + chlorine, ClCl	reverse of the chlorination of a saturated carbon	19.8	19.5
NC1CC([N+](=O)[O-])Nc2onnc21 + carbon dioxide, O=C=O → NC1c2nnoc2NC([N+](=O)[O-])C1C(=O)O	reverse of the loss of carbon dioxide	7.2	19.0
NC1Nc2onnc2C(N)C1C(=O)O + 2 water, O → NC1c2nnoc2NC([N+](=O)[O-])C1C(=O)O + 3 hydrogen, [H][H]	reverse of the reduction of the nitro group with hydrogen	108.3	105.4
COC(=O)C1C(N)c2nnoc2NC1[N+](=O)[O-] + water, O → NC1c2nnoc2NC([N+](=O)[O-])C1C(=O)O + methanol, CO	reverse of the esterification with methanol	4.6	3.8
CS(=O)(=O)N1CCOC(C2CC=CCC2)C1 → C=CC1CN(S(C)(=O)=O)CCO1 + 1,3-butadiene, C=CC=C	reverse of the Diels-Alder reaction with 1,3-butadiene	40.8	25.8
CC(Br)C1CN(S(C)(=O)=O)CCO1 → C=CC1CN(S(C)(=O)=O)CCO1 + hydrogen bromide, Br	reverse of the addition of hydrogen bromide to the C=C bond	19.4	8.4
C=CC1CN(S(C)(=O)=O)C(Cl)CO1 + hydrogen chloride, Cl → C=CC1CN(S(C)(=O)=O)CCO1 + chlorine, ClCl	reverse of the chlorination of a saturated carbon	26.5	25.9
CC(Cl)C1CN(S(C)(=O)=O)CCO1 → C=CC1CN(S(C)(=O)=O)CCO1 + hydrogen chloride, Cl	reverse of the addition of hydrogen chloride to the C=C bond	16.8	5.8
O=C(O)O + O=[N+]([O-])NC(F)F → O=C(O)N(C(F)F)[N+](=O)[O-] + water, O	reverse of the hydrolysis of the C(=O)-N bond	9.7	11.2
CNC(=O)N(C(F)F)[N+](=O)[O-] + water, O → O=C(O)N(C(F)F)[N+](=O)[O-] + methylamine, CN	reverse of the condensation of the acid with methylamine	11.0	10.5
COC(=O)N(C(F)F)[N+](=O)[O-] + water, O → O=C(O)N(C(F)F)[N+](=O)[O-] + methanol, CO	reverse of the esterification with methanol	2.8	2.3
O=C(O)N([N+](=O)[O-])C(F)(F)Cl + hydrogen chloride, Cl → O=C(O)N(C(F)F)[N+](=O)[O-] + chlorine, ClCl	reverse of the chlorination of a saturated carbon	18.8	17.5
NC(=O)CNC(=O)O + NCO → NC(=O)CNC(=O)NCO + water, O	reverse of the hydrolysis of the C(=O)-N bond	-5.1	-3.4
NC(=O)CNC(=O)NC=O + hydrogen, [H][H] → NC(=O)CNC(=O)NCO	reverse of the loss of hydrogen from the alcohol	-6.3	2.0
NCC(N)=O + O=C(O)NCO → NC(=O)CNC(=O)NCO + water, O	reverse of the hydrolysis of the C(=O)-N bond	-4.4	-2.4
NC(=O)CNC(=O)NC(O)Cl + hydrogen chloride, Cl → NC(=O)CNC(=O)NCO + chlorine, ClCl	reverse of the chlorination of a saturated carbon	31.0	30.1
O=C1OC(Br)C(Cl)C1Cc1ccccc1 + hydrogen chloride, Cl → O=C1OC(Br)CC1Cc1ccccc1 + chlorine, ClCl	reverse of the chlorination of a saturated carbon	27.8	27.0
O=C1OC(Br)CC1C(Cl)c1ccccc1 + hydrogen chloride, Cl → O=C1OC(Br)CC1Cc1ccccc1 + chlorine, ClCl	reverse of the chlorination of a saturated carbon	28.0	27.3
O=C1OC(Cl)CC1Cc1ccccc1 + hydrogen bromide, Br → O=C1OC(Br)CC1Cc1ccccc1 + hydrogen chloride, Cl	reverse of the exchange of bromine for chlorine	-1.2	-1.1
O=C1OC(Br)CC1Cc1ccc([N+](=O)[O-])cc1 + water, O → O=C1OC(Br)CC1Cc1ccccc1 + nitric acid, O[N+](=O)[O-]	reverse of the nitration of the aromatic ring with nitric acid	30.2	28.4
CSc1cccc2cc([N+](=O)[O-])c(N(C)C)cc12 + water, O → CSc1cccc2ccc(N(C)C)cc12 + nitric acid, O[N+](=O)[O-]	reverse of the nitration of the aromatic ring with nitric acid	23.7	22.0
CSc1cccc2ccc(N(C)CCl)cc12 + hydrogen chloride, Cl → CSc1cccc2ccc(N(C)C)cc12 + chlorine, ClCl	reverse of the chlorination of a saturated carbon	33.6	32.8
CN(C)c1ccc2cccc(S(C)=O)c2c1 + water, O → CSc1cccc2ccc(N(C)C)cc12 + hydrogen peroxide, OO	reverse of the oxidation of the sulfur atom with hydrogen peroxide	51.1	49.7
CSc1cccc2cc(Cl)c(N(C)C)cc12 + hydrogen chloride, Cl → CSc1cccc2ccc(N(C)C)cc12 + chlorine, ClCl	reverse of the chlorination of the aromatic ring	27.3	26.3
ethylbenzene, CCc1ccccc1 + methyl formate, COC=O → COC(=O)Cc1ccccc1 + methane, C	reverse of the exchange of groups with methane	-8.5	-6.3
COC(=O)C(Cl)c1ccccc1 + hydrogen chloride, Cl → COC(=O)Cc1ccccc1 + chlorine, ClCl	reverse of the chlorination of a saturated carbon	25.4	24.7
COC(=O)Cc1ccccc1Cl + hydrogen chloride, Cl → COC(=O)Cc1ccccc1 + chlorine, ClCl	reverse of the chlorination of the aromatic ring	29.9	29.1
methanol, CO + carboxymethylbenzene, O=C(O)Cc1ccccc1 → COC(=O)Cc1ccccc1 + water, O	reverse of the hydrolysis of the C(=O)-O bond	-5.2	-3.8